## Bonds broken and formed, computed (gas phase, 298.15 K, bond dissociation enthalpies in kcal/mol, ±0.5 kcal/mol)

Fc1cccc(Cl)n1 + O (water) -> Oc1cccc(Cl)n1 + F (hydrogen fluoride)
Broken: C-F in Fc1cccc(Cl)n1 126.4, O-H in O (water) 118.6
Formed: C-O in Oc1cccc(Cl)n1 115.7, F-H in F (hydrogen fluoride) 136.3
ΔH = 245.0 - 252.0 = -7.0 kcal/mol